Electron affinities of radicals, computed (isolated molecules, 298.15 K, machine-learned potential, ±0.5 kcal/mol)

| radical | anion | electron affinity (kcal/mol) |
| --- | --- | --- |
| CN(C)c1nccc(C[O])n1 | CN(C)c1nccc(C[O-])n1 | 52.8 |